**Bond dissociation enthalpy by substituent (calculated, gas phase, 298.15 K, machine-learned potential, ±0.5 kcal/mol)**

substituent	molecule	product	bond dissociation enthalpy (kcal/mol)
trifluoromethyl	CCC(O)(CC(F)(F)F)OC	CC[C](CC(F)(F)F)OC + [OH]	98.4
silyl	CCC(O)(C[SiH3])OC	CC[C](C[SiH3])OC + [OH]	100.1
dimethylphosphino	CCC(O)(CP(C)C)OC	CC[C](CP(C)C)OC + [OH]	100.4
2-thienyl	CCC(O)(Cc1cccs1)OC	CC[C](Cc1cccs1)OC + [OH]	100.8
4-chlorophenyl	CCC(O)(Cc1ccc(Cl)cc1)OC	CC[C](Cc1ccc(Cl)cc1)OC + [OH]	101.3
cyclopropyl	CCC(O)(CC1CC1)OC	CC[C](CC1CC1)OC + [OH]	101.3
4-aminophenyl	CCC(O)(Cc1ccc(N)cc1)OC	CC[C](Cc1ccc(N)cc1)OC + [OH]	101.5
carboxy	CCC(O)(CC(=O)O)OC	CC[C](CC(=O)O)OC + [OH]	102.6